**Effects of one substituent (computed, isolated molecules, 298.15 K, ±2 kJ/mol)**

**Bond dissociation enthalpy**

substituent: molecule; product; bond dissociation enthalpy (kJ/mol)
mercapto: CCc1cc(S)no1; CCc1[c]c(S)no1 + [H]; 509
chloro: CCc1cc(Cl)no1; CCc1[c]c(Cl)no1 + [H]; 512
acetamido: CCc1cc(NC(C)=O)no1; CCc1[c]c(NC(C)=O)no1 + [H]; 511
H: CCc1ccno1; CCc1[c]cno1 + [H]; 507
trifluoromethyl: CCc1cc(C(F)(F)F)no1; CCc1[c]c(C(F)(F)F)no1 + [H]; 513
acetyl: CCc1cc(C(C)=O)no1; CCc1[c]c(C(C)=O)no1 + [H]; 513
methylthio: CCc1cc(SC)no1; CCc1[c]c(SC)no1 + [H]; 509
methylsulfonyl: CCc1cc(S(C)(=O)=O)no1; CCc1[c]c(S(C)(=O)=O)no1 + [H]; 516

**Loss of water**

substituent: molecule; product; reaction enthalpy (kJ/mol)
phenoxy: OC(O)(Br)COc1ccccc1; OC(Br)=COc1ccccc1 + O; 87
4-nitrophenyl: O=[N+]([O-])c1ccc(CC(O)(O)Br)cc1; O=[N+]([O-])c1ccc(C=C(O)Br)cc1 + O; 75
H: CC(O)(O)Br; C=C(O)Br + O; 87
chloromethyl: OC(O)(Br)CCCl; OC(Br)=CCCl + O; 90
aminomethyl: NCCC(O)(O)Br; NCC=C(O)Br + O; 91
propargyl: C#CCCC(O)(O)Br; C#CCC=C(O)Br + O; 87
2-thienyl: OC(O)(Br)Cc1cccs1; OC(Br)=Cc1cccs1 + O; 77